## Geometry (computed, isolated molecules, Å, at the energy minimum)

40
C14H24OS
C -0.86 0.83 0.56
O -1.01 -1.92 1.39
C 0.84 2.65 -1.54
H -1.74 3.30 -0.24
C 0.17 -0.22 0.05
H 1.50 3.39 -2.00
C -0.48 -1.62 0.10
H -0.31 1.75 0.76
H 1.42 -2.88 1.73
C 0.50 -2.75 -0.20
C 1.73 -2.69 0.70
C 1.47 1.27 -1.70
H -2.40 -1.38 2.73
H 0.72 2.94 -0.50
C -1.93 2.56 -1.03
H 1.88 0.76 0.95
H -2.89 2.81 -1.48
C 1.40 -0.22 0.97
H 2.39 1.24 -1.11
C -1.46 0.38 1.90
H 2.43 -3.48 0.42
C -2.02 -1.02 1.78
H -2.08 0.43 -1.22
C -2.00 1.16 -0.42
H -2.95 1.11 0.12
H -2.24 1.08 2.20
H 1.15 -0.81 -1.77
H -1.30 -1.65 -0.63
C 2.40 -1.33 0.63
H 0.79 -2.72 -1.25
C 0.59 0.05 -1.41
H 1.78 1.18 -2.75
S -0.76 2.85 -2.37
H -2.84 -1.04 1.05
H -0.04 -3.69 -0.05
H 2.82 -1.17 -0.37
H 3.24 -1.29 1.33
H -0.29 0.11 -2.04
H 1.08 -0.38 2.00
H -0.71 0.39 2.69
SMILES: C1CC[C@]23CCCSCC[C@H]2CCO[C@@H]3C1

40
C14H24OS
C -0.37 1.39 0.44
C 0.82 -0.83 0.73
H 3.99 -0.15 -0.59
H -1.16 1.92 -0.11
H -2.58 -1.03 -2.44
H 1.02 -0.24 1.63
H 0.04 -1.11 -1.95
C 0.86 2.31 0.42
C -1.01 -1.96 2.05
C -2.55 -0.01 -2.04
H -3.35 0.54 -2.53
S 3.41 1.19 1.19
C -2.79 -0.08 -0.54
H 2.02 -1.62 -0.88
C 0.26 -2.16 1.23
H -1.54 -1.75 -0.37
C -1.19 0.60 -2.39
H 2.75 -1.72 0.71
H 1.00 -2.65 1.87
C -0.04 -0.06 -1.62
H 0.47 3.33 0.52
H 2.59 0.78 -1.02
H 1.38 1.66 2.41
H -1.21 1.67 -2.18
H 0.89 0.42 -1.90
H -1.57 -2.89 2.14
C -0.26 -0.04 -0.10
H -2.94 0.92 -0.11
H -3.69 -0.66 -0.32
C 1.87 2.12 1.55
C 3.01 0.16 -0.24
H 2.25 3.09 1.87
H 1.35 2.29 -0.56
H -0.73 1.33 1.47
H 0.08 -2.84 0.40
H -0.75 -1.62 3.06
O -1.86 -0.95 1.50
C -1.61 -0.76 0.12
C 2.16 -1.07 0.05
H -1.01 0.50 -3.46
SMILES: C1CC[C@]23CCCSCC[C@@H]2CCO[C@H]3C1

40
C14H24OS
H -1.64 1.32 0.31
C 1.47 0.49 -0.95
C 1.22 2.99 -0.74
H 2.16 -0.34 -0.81
C -0.59 -1.00 -0.67
H -1.51 -1.06 -0.08
S 0.67 -2.99 2.22
C -1.08 -0.76 -2.10
C -0.07 2.78 0.05
C 0.57 0.04 1.33
H -0.82 0.37 2.97
H 0.97 3.11 -1.79
H -1.46 -0.66 1.72
C -0.74 1.47 -0.31
H -0.77 3.59 -0.14
O -1.15 1.62 -1.67
C -0.17 -1.65 3.10
C -1.89 0.52 -2.15
H -1.71 -1.60 -2.41
C 0.18 0.24 -0.15
C -0.29 -3.20 0.69
H 0.54 -1.39 3.88
H 1.21 -2.24 -0.53
H -0.24 -0.70 -2.80
H 1.01 0.96 1.72
H -1.35 -3.09 0.91
H 1.37 -0.70 1.35
H 1.23 0.53 -2.02
C 2.17 1.80 -0.58
H -0.12 -4.25 0.45
H -0.12 -2.94 -1.41
H -2.18 0.77 -3.17
H 2.54 1.76 0.45
H -1.06 -2.05 3.60
H 0.14 2.79 1.13
H 1.71 3.91 -0.41
C -0.55 -0.43 2.27
H -2.80 0.40 -1.55
H 3.04 1.93 -1.22
C 0.12 -2.35 -0.52
SMILES: C1CC[C@]23CCCSCC[C@@H]2CCO[C@@H]3C1

13
C4H5NO3
H 1.33 0.35 -2.23
C 0.38 1.05 -0.46
O -0.23 2.06 -0.19
O -0.81 -2.61 1.28
H -1.76 0.47 1.14
N -1.51 -1.62 1.46
H 1.75 2.02 -1.77
C 1.55 1.02 -1.40
H 0.57 -1.15 -0.07
O -2.56 -1.61 2.10
C -0.02 -0.27 0.13
H 2.42 0.63 -0.89
C -1.10 -0.35 0.89
SMILES: CC(=O)/C=C/[N+](=O)[O-]

25
C10H12ClNO
H -3.64 -0.58 2.15
H -2.48 -0.93 -0.02
H 0.64 -1.64 -0.18
C 0.98 -0.72 -0.67
H 3.74 -1.26 -1.28
C -2.08 -0.23 0.70
C -2.73 -0.04 1.91
C -0.19 0.22 -0.91
Cl -3.02 1.13 4.33
H 2.82 -2.75 -1.06
O 1.31 -0.82 -3.03
H 0.48 1.95 1.08
C 2.99 -1.91 -1.74
C -1.06 1.59 2.53
C -2.21 0.88 2.82
H -0.43 2.14 -1.54
H -0.88 -0.29 -1.59
C -0.92 0.47 0.39
C -0.41 1.39 1.32
H 0.67 1.29 -2.39
H 3.35 -2.26 -2.70
H 1.69 -0.26 0.02
N 0.32 1.47 -1.46
H -0.68 2.30 3.25
C 1.72 -1.12 -1.93
SMILES: CC(=O)C[C@H](N)c1ccc(Cl)cc1

29
C10H10BrCl2F3NOP
C -0.24 -0.36 0.36
F 0.61 1.89 2.42
C -0.22 -2.77 0.37
H -1.64 0.56 -3.54
N -0.90 0.88 0.12
H -1.67 0.98 2.04
C -1.92 1.26 1.02
H 1.66 -3.72 0.79
Cl -1.06 -4.26 0.16
H 1.18 0.49 -1.91
C 1.11 -0.37 0.73
H -2.66 -0.01 -2.21
C 1.81 1.41 2.08
Cl -3.55 0.46 0.72
H -1.95 -1.58 -0.08
H -2.13 2.31 0.92
F 2.19 0.59 3.04
C -1.64 0.21 -2.50
H 1.37 2.18 -1.41
H -1.03 -0.69 -2.44
F 2.65 2.42 2.01
H 0.80 1.79 -3.04
C 1.13 -2.79 0.69
O 1.80 0.82 0.86
C -0.91 -1.58 0.19
P -0.98 1.58 -1.47
C 0.76 1.49 -1.99
Br 3.63 -1.61 1.21
C 1.79 -1.58 0.86
SMILES: CP(C)N(CCl)c1cc(Cl)cc(Br)c1OC(F)(F)F